# Calculated conformers (gas phase, atoms numbered as in the SMILES, hydrogens last, ±0.4 kJ/mol)

## NC[C@H]1C[C@H]2CCC[C@H]2C[C@H]1NCc1ccccc1

conformer: shape | energy above the lowest (kJ/mol)
1: H20-N1-C2-C3 -177°; N1-C2-C3-C4 -178°; C10-C11-N12-C13 -59°; C11-N12-C13-C14 92°; N12-C13-C14-C15 39°; hydrogen bond N12-H···N1 2.22 Å | 0.00
2: H20-N1-C2-C3 -179°; N1-C2-C3-C4 -179°; C10-C11-N12-C13 -60°; C11-N12-C13-C14 -169°; N12-C13-C14-C15 118°; hydrogen bond N12-H···N1 2.25 Å | 0.83
3: H20-N1-C2-C3 -75°; N1-C2-C3-C4 -69°; C10-C11-N12-C13 -70°; C11-N12-C13-C14 -54°; N12-C13-C14-C15 -74° | 2.15
4: H20-N1-C2-C3 -77°; N1-C2-C3-C4 49°; C10-C11-N12-C13 -168°; C11-N12-C13-C14 174°; N12-C13-C14-C15 41°; C2 on C3 axial; C6 on C5 axial; C8 on C9 equatorial; N12 on C11 equatorial | 3.01
5: H20-N1-C2-C3 69°; N1-C2-C3-C4 67°; C10-C11-N12-C13 -63°; C11-N12-C13-C14 -168°; N12-C13-C14-C15 -64° | 7.15

## NC[C@H]1C[C@H]2CCC[C@@H]2C[C@H]1NCc1ccccc1

1: H20-N1-C2-C3 -176°; N1-C2-C3-C4 -55°; C10-C11-N12-C13 -78°; C11-N12-C13-C14 -56°; N12-C13-C14-C15 116°; C2 on C3 equatorial; C6 on C5 equatorial; C8 on C9 equatorial; N12 on C11 axial; hydrogen bond N12-H···N1 2.09 Å | 0.00
2: H20-N1-C2-C3 -177°; N1-C2-C3-C4 -173°; C10-C11-N12-C13 -63°; C11-N12-C13-C14 95°; N12-C13-C14-C15 41°; C2 on C3 equatorial; C6 on C5 equatorial; C8 on C9 equatorial; N12 on C11 axial | 2.93
3: H20-N1-C2-C3 72°; N1-C2-C3-C4 -51°; C10-C11-N12-C13 -74°; C11-N12-C13-C14 -69°; N12-C13-C14-C15 -44°; C2 on C3 equatorial; C6 on C5 equatorial; C8 on C9 equatorial; N12 on C11 axial; hydrogen bond N1-H···N12 2.24 Å | 5.48
4: H20-N1-C2-C3 -72°; N1-C2-C3-C4 172°; C10-C11-N12-C13 -72°; C11-N12-C13-C14 179°; N12-C13-C14-C15 -111°; C2 on C3 equatorial; C6 on C5 equatorial; C8 on C9 equatorial; N12 on C11 axial | 7.69
5: H20-N1-C2-C3 50°; N1-C2-C3-C4 172°; C10-C11-N12-C13 -134°; C11-N12-C13-C14 52°; N12-C13-C14-C15 52°; C2 on C3 equatorial; C6 on C5 equatorial; C8 on C9 equatorial; N12 on C11 axial | 9.49

## NC[C@H]1C[C@H]2N[C@@]2(N)C1

1: H10-N1-C2-C3 -70°; N1-C2-C3-C4 176°; N6-C7-N8-H19 87° | 0.00
2: H10-N1-C2-C3 -84°; N1-C2-C3-C4 -67°; N6-C7-N8-H19 83°; hydrogen bond N6-H···N1 2.11 Å | 0.72
3: H10-N1-C2-C3 71°; N1-C2-C3-C4 65°; N6-C7-N8-H19 87° | 1.00
4: H10-N1-C2-C3 -53°; N1-C2-C3-C4 174°; N6-C7-N8-H19 87° | 2.48
5: H10-N1-C2-C3 174°; N1-C2-C3-C4 68°; N6-C7-N8-H19 87° | 3.59

## NC[C@H]1C[C@@H]2N[C@]2(N)C1

1: H10-N1-C2-C3 179°; N1-C2-C3-C4 -180°; N6-C7-N8-H19 -87° | 0.00
2: H10-N1-C2-C3 177°; N1-C2-C3-C4 65°; N6-C7-N8-H19 32° | 0.23
3: H10-N1-C2-C3 -59°; N1-C2-C3-C4 178°; N6-C7-N8-H19 154° | 0.46
4: H10-N1-C2-C3 64°; N1-C2-C3-C4 60°; N6-C7-N8-H19 -87° | 0.79
5: H10-N1-C2-C3 -58°; N1-C2-C3-C4 179°; N6-C7-N8-H19 33° | 1.23

## NC[C@H]1C[C@H]2NCN(C(F)(F)F)[C@H]2C[C@H]1C(F)(F)F

1: H20-N1-C2-C3 -86°; N1-C2-C3-C4 -71°; C7-N8-C9-F10 54°; C14-C15-C16-F17 177°; C2 on C3 axial; N6 on C5 axial; N8 on C13 equatorial; C16 on C15 equatorial; hydrogen bond N6-H···N1 2.05 Å | 0.00
2: H20-N1-C2-C3 -179°; N1-C2-C3-C4 50°; C7-N8-C9-F10 -66°; C14-C15-C16-F17 51°; C2 on C3 axial; N6 on C5 axial; N8 on C13 equatorial; C16 on C15 equatorial | 11.54
3: H20-N1-C2-C3 -156°; N1-C2-C3-C4 167°; C7-N8-C9-F10 175°; C14-C15-C16-F17 71° | 12.43
4: H20-N1-C2-C3 -170°; N1-C2-C3-C4 140°; C7-N8-C9-F10 53°; C14-C15-C16-F17 56°; C2 on C3 axial; N6 on C5 axial; N8 on C13 equatorial; C16 on C15 equatorial | 13.77

## NC[C@H]1C[C@@H]2NCN(C(F)(F)F)[C@H]2C[C@H]1C(F)(F)F

1: H20-N1-C2-C3 -172°; N1-C2-C3-C4 55°; C7-N8-C9-F10 -179°; C14-C15-C16-F17 52°; C2 on C3 axial; N6 on C5 equatorial; N8 on C13 equatorial; C16 on C15 equatorial | 0.00
2: H20-N1-C2-C3 -86°; N1-C2-C3-C4 -69°; C7-N8-C9-F10 61°; C14-C15-C16-F17 58°; C2 on C3 axial; N6 on C5 equatorial; N8 on C13 equatorial; C16 on C15 equatorial | 2.38
3: H20-N1-C2-C3 56°; N1-C2-C3-C4 55°; C7-N8-C9-F10 -59°; C14-C15-C16-F17 -67°; C2 on C3 axial; N6 on C5 equatorial; N8 on C13 equatorial; C16 on C15 equatorial | 3.07
4: H20-N1-C2-C3 69°; N1-C2-C3-C4 51°; C7-N8-C9-F10 179°; C14-C15-C16-F17 -68°; C2 on C3 axial; N6 on C5 equatorial; N8 on C13 equatorial; C16 on C15 equatorial | 6.09
5: H20-N1-C2-C3 161°; N1-C2-C3-C4 -67°; C7-N8-C9-F10 59°; C14-C15-C16-F17 58°; C2 on C3 axial; N6 on C5 equatorial; N8 on C13 equatorial; C16 on C15 equatorial | 10.15